## Conformers of CC(=O)[C@H]1[C@H](OC(F)(F)F)CCC[C@]2(C(C)C)CCCCN[C@H]12 (calculated, isolated molecules, atoms numbered as in the SMILES, hydrogens last, ±0.1 kcal/mol)

conformer: shape | ΔE (kcal/mol)
1: C1-C2-C4-C5 146°; C4-C5-O6-C7 140°; C5-O6-C7-F8 175°; C13-C14-C15-C16 -45° | 0.00
2: C1-C2-C4-C5 108°; C4-C5-O6-C7 139°; C5-O6-C7-F8 -61°; C13-C14-C15-C16 69°; hydrogen bond N22-H···O3 2.21 Å | 0.09
3: C1-C2-C4-C5 105°; C4-C5-O6-C7 138°; C5-O6-C7-F8 58°; C13-C14-C15-C16 -60° | 1.63
4: C1-C2-C4-C5 -51°; C4-C5-O6-C7 -85°; C5-O6-C7-F8 -79°; C13-C14-C15-C16 68° | 3.32